# Tautomers, computed (isolated molecules, 298.15 K, machine-learned potential, ±0.02 eV)

tautomer A: tautomer B; ΔH (A to B) (eV); ΔG (A to B) (eV)
C=C(O)NN1CC(N(C)C)C=C1O: CC(=O)NN1CC(N(C)C)CC1=O; -1.949; -2.001
CC(O)=NN1CC(N(C)C)C=C1O: CC(=O)NN1CC(N(C)C)CC1=O; -1.258; -1.299
CC(O)=NN1CC(N(C)C)CC1=O: CC(=O)NN1CC(N(C)C)CC1=O; -0.119; -0.174
C=C(O)NN1CC(N(C)C)CC1=O: CC(=O)NN1CC(N(C)C)CC1=O; -1.028; -1.075